**Geometry, computed (isolated molecules, Å, at the energy minimum)**

**CON1C[C@@H](N(C)C)CC1=O, C7H14N2O2**

Rotational constants (GHz): 2.324, 0.650, 0.532

25
CON1C[C@@H](N(C)C)CC1=O
H 1.580 0.782 0.022
O -0.329 -0.559 3.128
C -0.254 -1.286 0.785
H -1.076 1.939 3.517
N 0.578 -1.024 -1.548
C -0.528 2.617 2.866
H -1.132 -1.923 0.841
H -0.280 0.200 -3.067
N -0.008 0.929 1.402
H 0.638 -1.913 0.856
C 0.490 0.876 0.043
C -0.073 -2.249 -1.985
H -0.121 -2.964 -1.168
H -0.041 3.388 3.455
C -0.209 -0.319 1.950
H -1.096 -2.067 -2.351
H 1.253 0.779 -2.380
O 0.529 1.924 2.206
H 1.252 -0.600 -3.473
H 0.505 -2.693 -2.793
C -0.174 -0.408 -0.468
H 0.191 1.768 -0.502
H -1.199 3.070 2.136
H -1.196 -0.158 -0.799
C 0.701 -0.111 -2.673

**FC(F)(F)c1ccc(COC(=S)CS)cc1, C10H9F3OS2**

Rotational constants (GHz): 0.777, 0.203, 0.186

25
FC(F)(F)c1ccc(COC(=S)CS)cc1
H 0.491 2.534 -0.978
C 1.970 0.837 0.524
H 0.745 -3.371 -1.058
H 2.280 1.211 1.497
H 0.143 -0.803 1.675
C 2.499 -1.151 -0.663
O 2.471 -0.509 0.504
F -4.189 1.387 -1.162
H 3.598 -2.666 0.363
F -4.262 2.085 0.870
F -4.396 -0.023 0.456
C -3.787 1.107 0.084
S 2.143 -0.520 -2.122
C -2.294 1.002 0.176
H -1.972 2.662 -1.145
H 3.299 -3.000 -1.363
C -0.321 -0.034 1.073
H -2.321 -0.687 1.497
C -1.705 0.024 0.969
C -0.126 1.846 -0.416
C -1.507 1.916 -0.517
C 0.474 0.877 0.383
C 2.881 -2.585 -0.453
S 1.437 -3.554 0.073
H 2.450 1.413 -0.265

**C=C[C@@H](N/C=C/Oc1ccccc1)[C@H]1CO1, C13H15NO2**

Rotational constants (GHz): 1.237, 0.243, 0.213

31
C=C[C@@H](N/C=C/Oc1ccccc1)[C@H]1CO1
H 2.026 1.255 0.055
C -1.883 -1.264 1.542
C 2.195 -0.128 -2.296
H -3.434 -4.765 1.029
H -1.361 2.369 0.983
C -1.710 -1.920 0.327
C -2.272 -3.184 0.157
H 3.138 -0.188 -1.765
C -0.544 1.780 0.589
H 2.083 3.501 -2.060
H -2.136 -3.694 -0.787
H 0.483 1.223 -2.583
H -1.154 -1.460 -0.476
O -1.383 -0.019 1.812
H 4.330 3.848 -1.173
H -2.729 -1.323 3.502
H 4.075 2.471 0.034
C -2.613 -1.858 2.570
H 0.298 -0.193 0.571
C 3.686 3.078 -0.773
H 2.202 -0.469 -3.323
C 1.208 0.857 -1.865
C -3.001 -3.786 1.173
H -3.736 -3.569 3.181
N 0.316 2.476 -0.270
H 0.506 3.405 0.072
C 2.461 2.880 -1.255
C 1.527 1.823 -0.743
C -0.459 0.491 0.924
C -3.170 -3.112 2.381
O 1.052 -0.527 -1.533

**C=C[C@@H](N/C=C\Oc1ccccc1)[C@H]1CO1, C13H15NO2**

Rotational constants (GHz): 0.970, 0.240, 0.219

31
C=C[C@@H](N/C=C\Oc1ccccc1)[C@H]1CO1
C -1.450 1.238 4.246
H 3.420 -0.555 -3.000
C -1.067 1.596 2.963
C -2.501 -0.744 3.390
H 0.906 -0.402 -3.397
H 0.963 0.750 -0.698
H -1.185 1.877 5.077
H -3.055 -1.658 3.551
H 2.302 2.256 -2.278
C -0.828 0.333 -1.515
C 1.296 -1.776 -1.825
H 0.811 -3.817 -2.047
H -0.509 2.501 2.771
C -1.575 0.622 -0.448
C 2.746 0.116 -2.478
C 0.822 -2.830 -2.486
H -2.650 0.527 -0.429
H -2.351 -1.049 1.264
N 0.540 0.561 -1.597
H -2.475 -0.205 5.468
C -1.406 0.775 1.890
H 4.009 1.873 -2.866
H 1.679 -1.887 -0.816
C 1.321 -0.380 -2.385
C -2.174 0.068 4.467
O 3.288 0.661 -1.274
H -1.309 -0.042 -2.407
H 0.431 -2.728 -3.491
C -2.117 -0.401 2.095
C 3.093 1.530 -2.402
O -0.974 1.189 0.657

**CO[C@@](O)(COc1ccccc1)[C@@H]1CO1, C11H14O4**

Rotational constants (GHz): 1.234, 0.305, 0.286

29
CO[C@@](O)(COc1ccccc1)[C@@H]1CO1
O -2.595 -0.324 1.633
H 4.191 0.689 -2.465
C 2.368 0.808 -3.598
H -1.329 0.936 -0.155
C 0.332 0.506 -2.325
H -0.745 0.460 -2.301
C 3.112 0.638 -2.432
H 2.864 0.990 -4.540
C -0.990 1.978 2.259
H -0.691 -3.790 1.638
C -1.199 -0.300 1.601
C 0.985 0.742 -3.536
C 1.087 0.334 -1.169
H -1.230 -0.804 -0.474
C -1.274 -2.880 1.665
H -0.434 2.367 1.405
O 0.557 0.097 0.064
H -2.154 -2.845 1.035
H 0.395 0.873 -4.432
C 2.480 0.401 -1.223
H 3.040 0.266 -0.309
O -1.463 -2.329 2.979
H -2.060 2.100 2.093
H -0.700 2.529 3.148
C -0.848 0.005 0.152
H -2.830 -0.823 2.427
C -0.630 -1.631 2.051
O -0.661 0.621 2.509
H 0.421 -1.616 2.300